Relaxed molecules, calculated positions (Å). Atoms in the order of the SMILES, hydrogens last

atom x y z
C1 3.901 0.499 -3.615
C2 2.941 -0.239 -3.031
C3 2.584 -1.607 -3.531
C4 2.225 0.300 -1.885
C5 1.235 -0.330 -1.219
C6 0.557 0.260 -0.093
C7 -0.440 -0.342 0.589
C8 -1.093 0.285 1.712
C9 -2.085 -0.281 2.415
S10 -2.755 0.528 3.812
C11 -4.399 0.933 3.308
O12 -2.043 1.756 4.013
O13 -2.855 -0.436 4.868
H14 4.450 0.133 -4.469
H15 4.146 1.485 -3.245
H16 2.736 -2.357 -2.754
H17 3.196 -1.872 -4.390
H18 1.536 -1.651 -3.827
H19 2.520 1.291 -1.555
H20 0.917 -1.321 -1.525
H21 0.877 1.250 0.216
H22 -0.770 -1.332 0.296
H23 -0.752 1.269 2.016
H24 -2.481 -1.268 2.213
H25 -4.926 0.020 3.046
H26 -4.354 1.621 2.469
H27 -4.868 1.406 4.168

SMILES: C=C(C)/C=C/C=C/C=C/S(C)(=O)=O


atom x y z
C1 0.903 0.445 -2.252
C2 0.405 0.929 -0.919
C3 0.359 2.226 -0.552
C4 0.732 3.371 -1.388
O5 0.668 4.513 -0.985
C6 -0.033 -0.114 0.038
C7 -1.052 0.141 0.962
C8 -1.454 -0.829 1.866
C9 -0.835 -2.080 1.862
C10 -1.247 -3.085 2.799
N11 -1.582 -3.895 3.555
C12 0.173 -2.355 0.939
C13 0.558 -1.382 0.030
H14 0.202 -0.271 -2.678
H15 1.859 -0.066 -2.138
H16 1.047 1.252 -2.962
H17 0.036 2.498 0.445
H18 1.074 3.169 -2.414
H19 -1.553 1.098 0.958
H20 -2.247 -0.626 2.571
H21 0.649 -3.325 0.938
H22 1.341 -1.611 -0.677

SMILES: C/C(=C\C=O)c1ccc(C#N)cc1


atom x y z
C1 0.193 -1.228 -2.971
C2 1.096 -0.184 -2.822
C3 0.988 0.683 -1.738
C4 -0.023 0.518 -0.794
C5 -0.143 1.453 0.388
C6 -0.218 0.728 1.689
C7 -1.101 0.780 2.733
N8 -0.750 -0.114 3.722
C9 0.332 -0.703 3.278
N10 0.700 -0.229 2.056
C11 -0.925 -0.536 -0.952
C12 -0.820 -1.402 -2.032
H13 0.278 -1.904 -3.810
H14 1.887 -0.044 -3.545
H15 1.695 1.495 -1.624
H16 0.702 2.144 0.383
H17 -1.044 2.060 0.296
H18 -1.966 1.413 2.826
H19 0.885 -1.472 3.787
H20 1.460 -0.561 1.489
H21 -1.704 -0.680 -0.214
H22 -1.525 -2.214 -2.140

SMILES: c1ccc(Cc2cnc[nH]2)cc1